Conformers (computed, gas phase, atoms numbered as in the SMILES, hydrogens last, from a machine-learned potential, ±0.004 eV):

COCn1cccc1COc1cnc2nc(B(O)O)c(C)cc2c1:

conformer,shape,ΔE (eV)
1,C1-O2-C3-N4 64°; O2-C3-N4-C5 -105°; C7-C8-C9-O10 -125°; C8-C9-O10-C11 71°; C9-O10-C11-C12 -179°; hydrogen bond O19-H···N15 2.11 Å,0.000
2,C1-O2-C3-N4 -65°; O2-C3-N4-C5 106°; C7-C8-C9-O10 112°; C8-C9-O10-C11 178°; C9-O10-C11-C12 3°; hydrogen bond O18-H···N15 2.11 Å,0.085
3,C1-O2-C3-N4 -65°; O2-C3-N4-C5 104°; C7-C8-C9-O10 123°; C8-C9-O10-C11 -71°; C9-O10-C11-C12 178°; hydrogen bond O19-H···N15 2.09 Å,0.168
4,C1-O2-C3-N4 177°; O2-C3-N4-C5 111°; C7-C8-C9-O10 26°; C8-C9-O10-C11 69°; C9-O10-C11-C12 3°; hydrogen bond O18-H···N15 2.11 Å,0.250
5,C1-O2-C3-N4 -61°; O2-C3-N4-C5 97°; C7-C8-C9-O10 -129°; C8-C9-O10-C11 59°; C9-O10-C11-C12 19°; hydrogen bond O18-H···N15 2.08 Å,0.262

COCn1cnc(C(F)(F)F)n1:

conformer,shape,ΔE (eV)
1,C1-O2-C3-N4 70°; O2-C3-N4-C5 79°; N6-C7-C8-F9 60°,0.000
2,C1-O2-C3-N4 -69°; O2-C3-N4-C5 99°; N6-C7-C8-F9 6°,0.085
3,C1-O2-C3-N4 -180°; O2-C3-N4-C5 0°; N6-C7-C8-F9 -1°,0.161

COCn1cncc1[Si](C)(C)CC(F)(F)F:

conformer,shape,ΔE (eV)
1,C1-O2-C3-N4 -67°; O2-C3-N4-C5 117°; C7-C8-Si9-C10 144°; C8-Si9-C12-C13 178°; Si9-C12-C13-F14 -60°,0.000
2,C1-O2-C3-N4 -66°; O2-C3-N4-C5 124°; C7-C8-Si9-C10 23°; C8-Si9-C12-C13 -60°; Si9-C12-C13-F14 61°,0.002
3,C1-O2-C3-N4 -65°; O2-C3-N4-C5 121°; C7-C8-Si9-C10 -94°; C8-Si9-C12-C13 177°; Si9-C12-C13-F14 -63°,0.026
4,C1-O2-C3-N4 65°; O2-C3-N4-C5 -118°; C7-C8-Si9-C10 -147°; C8-Si9-C12-C13 -79°; Si9-C12-C13-F14 56°,0.051
5,C1-O2-C3-N4 65°; O2-C3-N4-C5 -121°; C7-C8-Si9-C10 -143°; C8-Si9-C12-C13 92°; Si9-C12-C13-F14 -174°,0.053

COCn1nnnc1C#N:

conformer,shape,ΔE (eV)
1,C1-O2-C3-N4 -71°; O2-C3-N4-N5 99°,0.000
2,C1-O2-C3-N4 72°; O2-C3-N4-N5 80°,0.027
3,C1-O2-C3-N4 174°; O2-C3-N4-N5 100°,0.091